**Conformers of c1cc(CCC[C@@H]2C[C@H]3CCNC[C@@H]3C2)ccn1, calculated (gas phase, atoms numbered as in the SMILES, hydrogens last, ±0.1 kcal/mol)**

conformer: shape | energy above the lowest (kcal/mol)
1: C2-C3-C4-C5 72°; C3-C4-C5-C6 63°; C4-C5-C6-C7 -179°; C5-C6-C7-C8 -179°; C8 on C9 equatorial; C15 on C14 equatorial | 0.00
2: C2-C3-C4-C5 84°; C3-C4-C5-C6 -179°; C4-C5-C6-C7 178°; C5-C6-C7-C8 -179°; C8 on C9 equatorial; C15 on C14 equatorial | 0.26
3: C2-C3-C4-C5 -67°; C3-C4-C5-C6 -56°; C4-C5-C6-C7 -60°; C5-C6-C7-C8 -66°; C8 on C9 equatorial; C15 on C14 equatorial | 0.61
4: C2-C3-C4-C5 105°; C3-C4-C5-C6 -65°; C4-C5-C6-C7 -179°; C5-C6-C7-C8 55°; C8 on C9 equatorial; C15 on C14 equatorial | 0.68
5: C2-C3-C4-C5 -83°; C3-C4-C5-C6 -175°; C4-C5-C6-C7 -60°; C5-C6-C7-C8 -64°; C8 on C9 equatorial; C15 on C14 equatorial | 0.95